# Computed torsional energies (isolated molecules, the rest relaxed at each angle, atoms numbered as in the SMILES, hydrogens last, ±0.1 kcal/mol)

## NCCBr

| N1-C2-C3-Br4 angle (degrees) | relative energy (kcal/mol) |
| --- | --- |
| -120 | 4.4 |
| -60 | 0.0 |
| 0 | 7.7 |
| 60 | 0.0 |
| 120 | 4.4 |
| 180 | 0.8 |

## FC[C@@H](Cl)CCl

| F1-C2-C3-Cl4 angle (degrees) | relative energy (kcal/mol) |
| --- | --- |
| -120 | 5.1 |
| -60 | 0.0 |
| 0 | 6.4 |
| 60 | 0.7 |
| 120 | 3.6 |
| 180 | 2.5 |

## O=C1C=CC[C@@H](c2ccccc2)C1

| C5-C6-C7-C8 angle (degrees) | relative energy (kcal/mol) |
| --- | --- |
| -120 | 0.0 |
| -60 | 0.8 |
| 0 | 1.1 |
| 60 | 0.0 |
| 120 | 0.8 |
| 180 | 1.1 |

## C[SiH2]C(F)F

| C1-Si2-C3-F4 angle (degrees) | relative energy (kcal/mol) |
| --- | --- |
| -120 | 1.8 |
| -60 | 0.0 |
| 0 | 1.8 |
| 60 | 0.0 |
| 120 | 1.8 |
| 180 | 0.5 |

## CS(=O)(=O)[C@@H]1CCCO1

| C1-S2-C5-C6 angle (degrees) | relative energy (kcal/mol) |
| --- | --- |
| -120 | 6.3 |
| -60 | 4.3 |
| 0 | 8.2 |
| 60 | 4.0 |
| 120 | 4.6 |
| 180 | 0.0 |